Isomers (calculated, isolated molecules, 298.15 K)

C12H12S (±1 kJ/mol):

isomer: ΔH relative to the lowest isomer listed (kJ/mol)
S/C=C/C=C\C=C/c1ccccc1: 16.3
S/C=C/C=C/C=C\c1ccccc1: 9.9
S/C=C/C=C\C=C\c1ccccc1: 5.9
S/C=C/C=C/C=C/c1ccccc1: 0.0

C13H10BrF3 (±3 kJ/mol):

FC(F)(F)c1ccc(/C=C/C=C/C=C\Br)cc1: 53.9
FC(F)(F)c1ccc([C@@H]2C=C[C@H](Br)C=C2)cc1: 0.0

C11H12ClNO (±1 kJ/mol):

Clc1ccccc1O[C@H]1C[C@H]2N[C@H]2C1: 0.0
Clc1ccccc1O[C@@H]1C[C@H]2N[C@H]2C1: 2.6